# Deprotonation enthalpies (calculated, gas phase, 298.15 K, ±2 kJ/mol)

## O=C(O)c1cccc(OC[N+](=O)[O-])c1

| ion formed | atom | deprotonation enthalpy (kJ/mol) |
| --- | --- | --- |
| O=C([O-])c1cccc(OC[N+](=O)[O-])c1 | O | 1399 |
| O=C(O)c1cccc(O[CH-][N+](=O)[O-])c1 | C | 1449 |

## O=CCOc1cccc(Br)c1

| ion formed | atom | deprotonation enthalpy (kJ/mol) |
| --- | --- | --- |
| O=C[CH-]Oc1cccc(Br)c1 | C | 1465 |